Computed proton affinities of O=P(O)(O)OCC(O)c1ccco1 (isolated molecules, 298.15 K, ±0.6 kcal/mol):

ion formed: atom; proton affinity (kcal/mol)
OC(COP(O)(O)=[OH+])c1ccco1: O; 214.4
O=P(O)(O)[OH+]CC(O)c1ccco1: O; 187.0